Enthalpies of isomers, computed (gas phase, 298.15 K)

C11H14O2 (±2 kJ/mol)

isomer,relative enthalpy (kJ/mol)
CC(=O)Oc1ccc(C(C)C)cc1,0.0
C=CC[C@@H](O)COc1ccccc1,139.5
OCC[C@@H]1C[C@H]1/C=C/c1ccco1,234.6

C8H13N6OP (±1.1 kJ/mol)

isomer,relative enthalpy (kJ/mol)
C[P@@](C/N=C/[C@@H]1CN1)c1cnnn1C(N)=O,0.0
C[P@@](C/N=C/[C@H]1CN1)c1cnnn1C(N)=O,4.2
C[P@@](C/N=C\[C@@H]1CN1)c1cnnn1C(N)=O,12.1
C[P@@](C/N=C\[C@H]1CN1)c1cnnn1C(N)=O,18.5

C14H22N4O2S (±1.3 kJ/mol)

isomer,relative enthalpy (kJ/mol)
CC(C)[C@@H]1CCC[C@@H]2[C@@H](C)[C@]2(S(=O)(=O)c2cncnn2)N1,0.0
CC(C)[C@@H]1CCC[C@H]2[C@@H](C)[C@@]2(S(=O)(=O)c2cncnn2)N1,2.3
CC(C)[C@@H]1CCC[C@@H]2[C@@H](C)[C@@]2(S(=O)(=O)c2cncnn2)N1,57.7
CC(C)[C@@H]1CCC[C@@H]2[C@H](C)[C@@]2(S(=O)(=O)c2cncnn2)N1,77.8